Geometry (computed, gas phase, Å, at the energy minimum):

36
C11H23NSi
H 1.25 -1.26 1.33
C -0.39 0.91 0.10
C -1.38 2.03 2.20
H -1.17 -0.98 0.78
C 1.43 -0.19 1.21
C -2.45 0.94 2.25
H -1.11 2.35 3.20
H -0.66 1.66 -0.65
H -1.80 2.91 1.69
H -0.63 -0.06 -3.04
H 3.23 -1.86 -2.68
H 1.17 0.95 2.91
H 1.65 1.14 -0.45
C 3.04 -1.17 -1.85
C 0.45 -0.20 -3.15
H -0.65 -2.56 -1.20
H 2.50 -0.03 1.36
H 0.81 -3.02 -0.31
C -2.76 0.44 0.85
H 0.61 -0.85 -4.01
C -0.13 1.59 1.45
C 0.44 -2.60 -1.25
N 0.61 0.56 2.17
H -3.15 1.27 0.25
H 3.50 -1.59 -0.96
H 0.88 0.78 -3.38
C -1.51 -0.12 0.19
H -1.74 -0.49 -0.81
H 0.49 2.48 1.26
H -3.35 1.33 2.74
H 3.54 -0.23 -2.07
Si 1.20 -0.92 -1.60
H -2.08 0.11 2.85
H -3.55 -0.32 0.88
C 0.99 0.30 -0.19
H 0.72 -3.29 -2.05

Structure: C[Si](C)(C)[C@@H]1CN[C@@H]2CCCC[C@H]12

36
C11H23NSi
C 0.80 -0.83 -1.38
N -2.21 1.09 -0.46
H -1.53 -0.88 -0.01
H -1.24 -2.76 -1.63
H 0.28 -1.74 1.70
C -0.13 0.33 -1.08
C -1.18 -2.02 -2.43
H -3.13 0.92 -0.08
H 1.82 -0.48 -1.57
H 1.54 2.91 2.49
H 2.95 -0.66 0.58
H -1.56 1.32 1.55
C -2.10 -0.84 -2.07
C -1.55 -0.15 -0.85
C 1.08 2.01 2.89
H 3.32 1.07 0.64
H 0.90 -2.44 -2.82
C 0.27 -1.58 -2.61
H -1.54 -2.51 -3.34
C 0.12 1.27 0.13
H 0.67 2.15 -0.21
H 0.83 -1.18 3.28
H -1.45 2.77 0.56
C 2.86 0.24 1.19
H 3.44 0.09 2.10
H -0.17 0.96 -1.97
H 1.63 1.71 3.78
C -1.33 1.69 0.55
H 0.34 -0.92 -3.48
H -3.12 -1.20 -1.90
H -0.75 -0.69 2.68
H 0.85 -1.51 -0.53
C 0.28 -0.89 2.38
H 0.06 2.26 3.20
H -2.14 -0.12 -2.89
Si 1.08 0.63 1.62

Structure: C[Si](C)(C)[C@@H]1CN[C@H]2CCCC[C@@H]21

36
C11H23NSi
H -1.44 3.09 0.90
H -0.08 -4.09 0.51
C 0.11 -1.01 -1.64
H 1.42 1.10 -0.91
H -1.53 4.14 -1.37
H 3.19 -1.61 1.69
C -1.41 3.06 -1.25
C -0.40 0.62 0.12
H -3.03 2.89 0.18
C -0.31 -0.91 -0.15
C 0.06 2.69 -1.34
H -1.31 -1.33 -0.04
H 0.47 2.97 -2.32
H 0.75 -2.25 3.47
C 0.12 -1.71 2.76
C -1.98 2.60 0.09
C 2.53 -1.09 0.99
H 0.41 0.50 -3.01
Si 0.82 -1.84 1.02
H -1.96 2.58 -2.06
H -2.28 0.72 1.14
H 1.17 -1.29 -1.72
H 0.07 -0.67 3.09
C 0.34 1.22 -1.08
H -2.41 0.62 -0.61
H 2.51 -0.04 1.28
H -0.47 -1.74 -2.19
H 0.12 0.91 1.04
C -1.85 1.09 0.20
H 1.55 -4.20 1.17
H -0.88 -2.13 2.81
H 0.62 3.27 -0.60
C 0.91 -3.63 0.50
H 2.99 -1.15 0.00
N -0.12 0.34 -2.16
H 1.31 -3.73 -0.51

Structure: C[Si](C)(C)[C@@H]1CN[C@H]2CCCC[C@H]21

58
C18H34N4SSi
C 1.17 -1.20 -1.88
N 0.12 0.22 -0.13
H 1.23 -1.58 1.57
H 4.01 0.40 -1.24
H 0.77 -1.62 -2.80
H 2.04 4.32 -1.47
H -2.59 -0.46 4.37
H 3.09 -3.88 -1.49
H -1.37 -2.45 -0.06
H -0.76 -4.08 0.18
H 1.96 1.92 0.43
H -0.94 2.25 -2.45
C 2.64 -0.80 -2.16
N -3.16 -1.12 1.24
H 3.42 2.69 -0.16
H 1.67 -4.25 -2.47
C 0.09 2.54 -2.24
H 1.86 -4.98 -0.88
H 2.82 -1.84 0.87
C -2.88 0.03 3.44
H 1.94 -3.21 1.58
H 3.31 -1.64 -1.96
H -0.30 2.89 -0.14
N -1.08 0.28 0.19
C -2.17 -0.66 2.21
C -4.36 -1.49 1.94
C 2.37 1.56 -1.63
C 0.31 0.04 -1.58
H -1.59 -1.51 2.55
C -2.45 1.50 3.41
C 1.83 -2.29 1.00
N 3.00 0.29 -1.27
H 0.42 3.15 -3.08
C -2.01 1.74 1.97
H 1.64 4.39 0.24
S -4.66 -0.18 3.19
H -4.21 -2.44 2.45
H -3.36 -0.38 0.58
H -3.24 2.17 3.73
H 1.10 0.98 -3.24
C 2.01 -4.07 -1.45
H -1.39 2.62 1.84
C 1.60 3.75 -0.64
H 2.93 2.07 -2.44
H -0.43 4.32 -1.15
H -1.12 -3.51 -1.45
H -1.60 1.65 4.08
H -5.21 -1.56 1.27
C -1.27 0.45 1.63
C -0.71 -3.21 -0.48
C 2.38 2.47 -0.41
H 2.76 -0.55 -3.22
Si 1.06 -2.65 -0.66
H -0.68 -0.08 -2.02
H -0.30 0.43 2.14
H -2.88 1.84 1.31
C 0.97 1.28 -2.20
C 0.15 3.41 -0.98

Structure: C[Si](C)(C)[C@@H]1CN[C@@H]2CCCC[C@@H]2[C@@H]1/N=N/[C@H]1CC[C@H]2SCN[C@@H]12